Enthalpies of isomers of C7H11NO3 (calculated, isolated molecules, 298.15 K, ±0.9 kJ/mol)

| isomer | enthalpy above the lowest of these (kJ/mol) |
| --- | --- |
| CC(=O)[C@H]1C[C@H](CN)OC1=O | 0 |
| CC(=O)[C@H]1C[C@@H](CN)OC1=O | 2 |